**Computed geometry (isolated molecules, Å, at the energy minimum)**

NNc1[nH]nnc1O[C@@](C#Cc1ncncn1)(/C=N\O)C(N)=O, C10H10N10O3

33
C10H10N10O3
C -3.307 -1.214 3.314
N -0.425 -0.693 -3.584
H -1.983 0.641 -3.344
H 3.301 1.473 -0.219
N -2.646 0.544 1.431
N 0.698 -0.829 -2.940
N -0.755 2.026 -1.317
N -1.069 0.363 -3.033
C -1.812 -0.422 1.845
H 1.360 -2.793 -0.333
C -0.524 -0.488 1.224
N -2.172 2.181 -1.294
H 4.944 -1.883 -1.352
N -4.222 -0.300 2.992
C 0.552 -0.555 0.683
C 2.920 -0.114 0.986
H 4.194 1.411 1.263
N -2.092 -1.329 2.784
C 0.766 0.123 -1.982
H -4.533 1.311 1.745
O 3.190 -0.781 1.956
H -0.334 2.030 -0.396
H -2.362 3.172 -1.284
N 3.236 -2.456 -0.915
H -3.574 -1.932 4.078
N 3.408 1.114 0.713
O 1.828 0.277 -1.139
C -3.828 0.547 2.045
H -2.534 1.765 -0.440
O 4.168 -1.429 -1.017
C -0.368 0.900 -2.024
C 2.133 -2.045 -0.431
C 1.841 -0.615 -0.013

Rotational constants (GHz): 0.358, 0.196, 0.152

NNc1c(Br)ncc(/N=C/[C@@H](O)c2nc[nH]n2)c1/C(Cl)=C/C(=O)O, C12H11BrClN7O3

35
C12H11BrClN7O3
N 0.452 -4.117 -0.052
N 1.114 2.128 1.342
C -1.038 1.782 -0.786
C -1.918 -0.471 -2.691
H 1.825 1.694 3.308
H -1.277 -4.649 -0.909
C -0.958 -0.314 -1.702
H -1.629 4.392 0.434
Br -2.961 -4.334 -2.672
C 1.656 -0.804 -0.016
N -0.523 3.524 2.035
O 2.508 -0.530 2.221
Cl -0.332 -1.356 1.732
C -1.131 -2.676 -1.223
H 0.585 -3.685 0.852
N -0.369 0.944 -1.463
C 0.393 -1.198 0.171
H -2.042 1.577 -0.400
C -0.548 -1.427 -0.952
C 0.077 2.943 1.013
O -1.408 4.124 -0.464
O 3.786 -0.050 0.444
N -0.848 -3.827 -0.515
H 1.145 -3.746 -0.690
C 1.149 2.219 2.655
N 0.187 3.051 3.084
H -2.235 0.372 -3.289
C -2.100 -2.691 -2.250
C -0.439 3.107 -0.385
H 1.990 -0.691 -1.037
N -2.482 -1.654 -2.947
H 4.390 0.171 1.164
C 2.639 -0.458 1.024
H 0.391 3.327 -1.056
H -0.049 3.326 4.020

Rotational constants (GHz): 0.322, 0.108, 0.091

NNc1c(Br)ncc(/N=C\[C@@H](O)c2nc[nH]n2)c1/C(Cl)=C\C(=O)O, C12H11BrClN7O3

35
C12H11BrClN7O3
C 2.442 -0.614 -1.005
C 0.930 0.505 -3.012
H -3.037 -1.142 -1.481
C -1.102 -0.750 -2.216
H -2.301 0.412 4.800
C -1.894 0.090 -0.063
H 2.070 -0.710 2.385
O -2.593 -0.435 0.936
N 0.481 -1.707 -0.075
C 1.093 -0.390 2.013
C 1.068 -0.835 -1.007
H -1.745 1.034 -3.954
H 3.061 -1.035 -0.224
H 0.815 1.761 -4.562
C 0.302 -0.320 -2.064
N 3.055 0.098 -1.946
O -1.158 1.049 0.065
H -2.221 -0.077 1.774
C -2.094 -0.641 -1.326
N 0.786 -0.171 4.498
N -1.358 0.214 4.518
Br 3.260 1.687 -4.170
N -1.056 0.034 3.215
C 0.535 -1.541 1.183
O 1.300 0.813 1.331
H 0.113 -2.346 1.783
Cl -1.417 -1.633 -3.678
C 0.252 -0.190 3.248
H 0.459 1.086 0.932
N 0.236 1.125 -4.037
N -1.023 1.718 -3.776
C -0.252 0.087 5.265
C 2.323 0.645 -2.886
H -1.080 1.993 -2.801
H -0.250 0.187 6.336

Rotational constants (GHz): 0.317, 0.114, 0.094